**Calculated heats of reaction (gas phase, 298.15 K, machine-learned potential, ±0.03 eV)**

| reaction | type | ΔH (eV) | ΔG (eV) |
| --- | --- | --- | --- |
| COCCCCOC(C)=O + ClCl → CC(=O)OCCCCOCCl + Cl | chlorination of a saturated carbon | -1.392 | -1.342 |
| COCCCCS + ClCl → COCCC(Cl)CS + Cl | chlorination of a saturated carbon | -1.406 | -1.349 |
| COCCCC[Si](C)(C)C + ClCl → COCC(Cl)CC[Si](C)(C)C + Cl | chlorination of a saturated carbon | -1.373 | -1.338 |
| COCCCCc1ccc(N)cc1 + C → CCCCc1ccc(N)cc1 + COC | exchange of groups with methane | 0.257 | 0.171 |
| COCCCN(C)C + ClCl → CN(C)CCCOCCl + Cl | chlorination of a saturated carbon | -1.415 | -1.375 |
| COCCCNC(C)=O + C → CC + COCCCNC=O | exchange of groups with methane | 0.372 | 0.366 |
| COCCCN[N+](=O)[O-] + C → CCCN[N+](=O)[O-] + COC | exchange of groups with methane | 0.336 | 0.255 |
| COCCCS(C)=O + ClCl → CS(=O)CCCOCCl + Cl | chlorination of a saturated carbon | -1.405 | -1.357 |